Tautomeric equilibria (computed, isolated molecules, 298.15 K, ±0.5 kcal/mol):

tautomer A: tautomer B | ΔH (A to B) (kcal/mol) | ΔG (A to B) (kcal/mol)
- C=C(O)c1ccc(C(=O)OO)cc1: CC(=O)c1ccc(C(=O)OO)cc1 | -11.2 | -11.6
- C=C(O)c1ccc(C(C)(C)C)cc1: CC(=O)c1ccc(C(C)(C)C)cc1 | -12.5 | -12.9
- C=C(O)c1ccc(C(C)C)cc1: CC(=O)c1ccc(C(C)C)cc1 | -12.6 | -13.0
- CC(=O)C1C=CC(=C(C)C)C=C1: CC(=O)c1ccc(C(C)C)cc1 | -29.2 | -28.1
- CC(C)=c1ccc(=C(C)O)cc1: CC(=O)c1ccc(C(C)C)cc1 | -28.8 | -27.4
- C=C(O)C1C=CC(=C(C)C)C=C1: CC(=O)c1ccc(C(C)C)cc1 | -40.5 | -39.6
- C=C(O)c1ccc(C2CC2)cc1: CC(=O)c1ccc(C2CC2)cc1 | -12.8 | -13.1
- CC(O)=c1ccc(=C2CC2)cc1: CC(=O)c1ccc(C2CC2)cc1 | -38.8 | -37.9
- C=C(O)C1C=CC(=C2CC2)C=C1: CC(=O)c1ccc(C2CC2)cc1 | -50.4 | -49.9
- C=C(O)c1ccc(C=O)cc1: CC(=O)c1ccc(C=O)cc1 | -11.4 | -11.8
- C=C(O)c1ccc(C=[N+]=[N-])cc1: CC(=O)c1ccc(C=[N+]=[N-])cc1 | -12.8 | -13.1
- C=C(O)c1ccc(CN)cc1: CC(=O)c1ccc(CN)cc1 | -12.6 | -13.0
- C=C(O)c1ccc(N(C)C)cc1: CC(=O)c1ccc(N(C)C)cc1 | -13.7 | -14.2